## Geometry, calculated (gas phase, Å, at the energy minimum)

### C#Cc1cc(Cc2ccc(/N=C/c3ccncc3)cc2)ns1, C18H13N3S

Rotational constants (GHz): 0.557, 0.086, 0.080

35
C18H13N3S
H 0.502 -4.145 -0.126
H 1.346 0.261 -2.586
C -0.045 -1.340 -2.197
C -0.098 0.814 -1.114
C 0.481 -0.065 -2.026
C -1.241 0.417 -0.413
H -1.732 1.113 0.253
S -2.466 -5.044 1.629
C 1.653 5.754 1.883
H 0.747 3.919 2.540
N 0.482 2.091 -0.974
H 1.555 -6.507 3.849
C -1.750 -3.133 -1.664
C -0.492 -4.330 0.249
N -2.812 -4.229 0.244
C -1.172 -1.750 -1.489
C 2.090 5.984 -0.340
C 0.138 -5.571 2.344
C 0.529 2.611 0.189
C 1.581 4.730 -0.633
C 0.890 -6.070 3.147
H -2.792 -3.077 -1.976
C 1.082 3.952 0.411
H 1.566 4.350 -1.644
H -2.654 -1.153 -0.058
H 0.420 -2.019 -2.900
H 2.485 6.610 -1.130
C -1.693 -3.916 -0.385
H 0.174 2.079 1.078
N 2.135 6.506 0.893
H -1.195 -3.663 -2.440
C 1.122 4.483 1.697
C -1.767 -0.852 -0.601
C -0.765 -4.996 1.418
H 1.696 6.188 2.874

### CS(=O)(=O)[C@H]1CN[C@](Cl)(CC(=O)Oc2nccnc2F)S1, C10H11ClFN3O4S2

Rotational constants (GHz): 0.511, 0.127, 0.111

32
C10H11ClFN3O4S2
Cl 1.206 0.847 3.156
H 0.973 -1.606 1.790
H -1.360 2.211 -0.467
S -2.136 3.281 1.403
C 0.633 -3.129 -1.633
C 1.275 -4.499 -3.298
C 0.144 -4.165 -4.016
O -3.454 2.761 1.193
H 1.456 1.182 -0.338
C 0.816 0.503 1.415
H -2.457 3.819 3.605
N 1.521 -3.969 -2.089
C -1.758 3.140 3.121
F -1.383 -1.949 -1.848
C 1.393 -0.870 1.111
H 2.471 -0.831 1.274
C -0.513 -2.799 -2.365
H -0.736 3.456 3.308
O 0.828 -2.616 -0.367
O 1.288 -0.619 -1.294
N -0.765 -3.300 -3.537
H 0.708 3.373 -0.155
H 0.630 3.211 1.595
H -0.053 -4.590 -4.989
N 1.362 1.538 0.609
H -1.923 2.118 3.446
H 2.004 -5.196 -3.684
C -0.987 2.196 0.558
C 0.478 2.686 0.653
O -1.805 4.608 0.970
C 1.160 -1.301 -0.314
S -1.015 0.504 1.188

### CCC1=C[C@H]1CC(C)=O, C8H12O

Rotational constants (GHz): 2.567, 1.075, 0.826

21
C8H12O
H -1.690 -1.320 -3.058
C 0.793 0.582 1.242
H -0.187 -0.475 -3.434
C 0.290 -1.176 3.045
H 0.049 1.290 1.621
C 0.288 -0.807 1.583
H 0.857 3.117 -1.063
H 1.855 0.239 -0.634
C -1.298 0.384 -1.782
O -0.104 -1.577 0.734
C 0.611 2.083 -0.912
H -1.858 1.098 -2.387
H -0.159 -0.381 3.640
H -0.244 -2.109 3.196
C -0.153 1.060 -1.143
H 1.320 -1.287 3.384
H -1.963 0.022 -0.995
H 1.703 0.768 1.821
C -0.836 -0.804 -2.623
H -0.286 -1.506 -2.000
C 1.012 0.799 -0.234

### CP(C)COC(=N)C[SiH3], C5H14NOPSi

Rotational constants (GHz): 1.655, 0.719, 0.624

23
C5H14NOPSi
C 1.084 -0.957 0.680
H 0.027 2.127 -2.755
Si -1.274 -2.354 0.005
N 1.414 -0.491 1.814
H 0.791 -3.006 1.176
H -1.688 -3.744 -0.267
H -2.002 -1.851 1.186
C 1.600 1.149 -0.310
C -0.880 1.791 0.897
P 0.286 2.442 -0.359
H 1.325 -1.209 2.524
H -1.596 -1.511 -1.160
O 1.126 -0.203 -0.439
H 2.170 1.248 0.611
H -1.511 2.494 -1.979
H -1.773 2.414 0.894
C 0.576 -2.327 0.351
H -1.172 0.761 0.692
H 2.258 1.312 -1.163
C -0.592 1.917 -1.883
H 1.090 -2.696 -0.538
H -0.423 1.838 1.884
H -0.836 0.855 -1.864

### CSC(O)(O)C[Si](C)(C)C, C6H16O2SSi

Rotational constants (GHz): 1.584, 0.561, 0.524

26
C6H16O2SSi
O 2.304 0.983 -0.429
H -0.573 -2.251 -2.370
H -2.608 -0.224 0.781
C -0.363 0.992 -2.306
C 1.621 -0.417 3.213
H 0.840 0.324 3.364
H 0.154 -1.099 1.064
C -2.284 0.478 0.010
H 2.234 -0.477 4.109
H -2.242 -1.683 -2.412
H -1.997 1.407 0.501
H 0.480 0.633 -2.901
H -1.649 -2.572 -1.012
H -0.116 1.972 -1.893
H -1.197 1.138 -2.995
C -1.376 -1.830 -1.764
H 1.234 -1.382 -0.288
H -3.139 0.676 -0.638
S 2.719 0.088 1.879
H 1.200 2.255 1.372
H 1.181 -1.394 3.023
Si -0.859 -0.222 -0.966
C 0.592 -0.633 0.177
O 0.627 1.546 1.061
H 1.740 1.170 -1.185
C 1.476 0.523 0.607